**Bond strengths (calculated, isolated molecules, 298.15 K, ±0.5 kcal/mol)**

O=P(O)(O)OC=COC(F)(F)F:

bond: radicals formed | bond dissociation enthalpy (kcal/mol)
- C-O: [O]C=COP(=O)(O)O + F[C](F)F | 70.3
- O-P: O=[P](O)O + [O]C=COC(F)(F)F | 84.0
- C-O: [O]P(=O)(O)O + [CH]=COC(F)(F)F | 104.0
- C-O: [CH]=COP(=O)(O)O + [O]C(F)(F)F | 108.9
- C-H: O=P(O)(O)O[C]=COC(F)(F)F + hydrogen atom, [H] | 114.0
- C-H: O=P(O)(O)OC=[C]OC(F)(F)F + hydrogen atom, [H] | 114.7
- O-H: [O]P(=O)(O)OC=COC(F)(F)F + hydrogen atom, [H] | 116.3
- O-P: O=[P](O)OC=COC(F)(F)F + hydroxyl radical, [OH] | 123.3
- C-F: O=P(O)(O)OC=CO[C](F)F + fluorine atom, [F] | 127.9

CC(C)C1CCN(Br)C(=O)C1:

- Br-N: CC(C)C1CC[N]C(=O)C1 + bromine atom, [Br] | 53.7
- C-C: isopropyl radical, C[CH]C + O=C1C[CH]CCN1Br | 86.4
- C-C: methyl radical, [CH3] + C[CH]C1CCN(Br)C(=O)C1 | 87.6
- C-H: CC(C)C1C[CH]N(Br)C(=O)C1 + hydrogen atom, [H] | 92.7
- C-H: CC(C)C1[CH]C(=O)N(Br)CC1 + hydrogen atom, [H] | 94.2
- C-H: C[C](C)C1CCN(Br)C(=O)C1 + hydrogen atom, [H] | 96.7
- C-H: CC(C)[C]1CCN(Br)C(=O)C1 + hydrogen atom, [H] | 97.3
- C-H: CC(C)C1[CH]CN(Br)C(=O)C1 + hydrogen atom, [H] | 100.1
- C-H: [CH2]C(C)C1CCN(Br)C(=O)C1 + hydrogen atom, [H] | 101.5

ONc1ncncn1:

- N-O: hydroxyl radical, [OH] + [NH]c1ncncn1 | 64.7
- O-H: [O]Nc1ncncn1 + hydrogen atom, [H] | 78.6
- N-H: O[N]c1ncncn1 + hydrogen atom, [H] | 83.4
- C-N: [NH]O + [c]1ncncn1 | 90.1
- C-H: ONc1n[c]ncn1 + hydrogen atom, [H] | 108.3

Cc1nc(C=NO)co1:

- N-O: Cc1nc(C=[N])co1 + hydroxyl radical, [OH] | 64.9
- O-H: Cc1nc(C=N[O])co1 + hydrogen atom, [H] | 83.8
- C-H: [CH2]c1nc(C=NO)co1 + hydrogen atom, [H] | 91.1
- C-H: Cc1nc([C]=NO)co1 + hydrogen atom, [H] | 108.2
- C-C: methyl radical, [CH3] + ON=Cc1co[c]n1 | 114.3
- C-C: Cc1n[c]co1 + [CH]=NO | 120.2
- C-H: Cc1nc(C=NO)[c]o1 + hydrogen atom, [H] | 122.0